**Conformers (computed, isolated molecules, atoms numbered as in the SMILES, hydrogens last, ±0.4 kJ/mol)**

O/C(=C/Oc1ccccc1)Cc1cccs1:

{"conformer": "1", "shape": "H17-O1-C2-C3 -155°; C2-C3-O4-C5 124°; C3-O4-C5-C6 -14°; O1-C2-C11-C12 -49°; C2-C11-C12-C13 104°", "energy_above_the_lowest_kj_per_mol": 0.0}
{"conformer": "2", "shape": "H17-O1-C2-C3 152°; C2-C3-O4-C5 113°; C3-O4-C5-C6 -13°; O1-C2-C11-C12 62°; C2-C11-C12-C13 81°", "energy_above_the_lowest_kj_per_mol": 0.7}
{"conformer": "3", "shape": "H17-O1-C2-C3 153°; C2-C3-O4-C5 129°; C3-O4-C5-C6 -15°; O1-C2-C11-C12 57°; C2-C11-C12-C13 82°", "energy_above_the_lowest_kj_per_mol": 1.0}
{"conformer": "4", "shape": "H17-O1-C2-C3 149°; C2-C3-O4-C5 124°; C3-O4-C5-C6 -12°; O1-C2-C11-C12 58°; C2-C11-C12-C13 50°", "energy_above_the_lowest_kj_per_mol": 1.8}
{"conformer": "5", "shape": "H17-O1-C2-C3 150°; C2-C3-O4-C5 -128°; C3-O4-C5-C6 -166°; O1-C2-C11-C12 57°; C2-C11-C12-C13 80°", "energy_above_the_lowest_kj_per_mol": 2.5}

CC(C)(C[N+](=O)[O-])c1ccnnc1:

{"conformer": "1", "shape": "C1-C2-C4-N5 -175°; C2-C4-N5-O6 97°; C1-C2-C8-C9 124°", "energy_above_the_lowest_kj_per_mol": 0.0}
{"conformer": "2", "shape": "C1-C2-C4-N5 -62°; C2-C4-N5-O6 -90°; C1-C2-C8-C9 174°", "energy_above_the_lowest_kj_per_mol": 0.9}
{"conformer": "3", "shape": "C1-C2-C4-N5 -61°; C2-C4-N5-O6 90°; C1-C2-C8-C9 60°", "energy_above_the_lowest_kj_per_mol": 4.5}

NCc1csc(NC(=O)Sc2nn[nH]n2)c1OC(F)(F)F:

{"conformer": "1", "shape": "H22-N1-C2-C3 55°; N1-C2-C3-C4 -110°; S5-C6-N7-C8 1°; C6-N7-C8-O9 2°; N7-C8-S10-C11 -176°", "energy_above_the_lowest_kj_per_mol": 0.0}
{"conformer": "2", "shape": "H22-N1-C2-C3 -55°; N1-C2-C3-C4 111°; S5-C6-N7-C8 -2°; C6-N7-C8-O9 0°; N7-C8-S10-C11 -174°", "energy_above_the_lowest_kj_per_mol": 0.0}
{"conformer": "3", "shape": "H22-N1-C2-C3 172°; N1-C2-C3-C4 -13°; S5-C6-N7-C8 -1°; C6-N7-C8-O9 1°; N7-C8-S10-C11 -173°", "energy_above_the_lowest_kj_per_mol": 1.2}
{"conformer": "4", "shape": "H22-N1-C2-C3 -171°; N1-C2-C3-C4 14°; S5-C6-N7-C8 0°; C6-N7-C8-O9 1°; N7-C8-S10-C11 -177°", "energy_above_the_lowest_kj_per_mol": 1.3}
{"conformer": "5", "shape": "H22-N1-C2-C3 176°; N1-C2-C3-C4 109°; S5-C6-N7-C8 -2°; C6-N7-C8-O9 0°; N7-C8-S10-C11 -177°", "energy_above_the_lowest_kj_per_mol": 4.8}

CC(=O)Nc1c(C(=O)O)cc2c(c1C)CC[C@@H]2/N=C/[C@@H]1CCOC1:

{"conformer": "1", "shape": "C1-C2-N4-C5 -171°; C2-N4-C5-C6 122°; C5-C6-C7-O8 13°; C6-C7-O9-H29 -178°; C16-C17-N18-C19 129°; hydrogen bond N4-H···O8 1.92 Å", "energy_above_the_lowest_kj_per_mol": 0.0}
{"conformer": "2", "shape": "C1-C2-N4-C5 -172°; C2-N4-C5-C6 123°; C5-C6-C7-O8 12°; C6-C7-O9-H29 -178°; C16-C17-N18-C19 137°; hydrogen bond N4-H···O8 1.92 Å", "energy_above_the_lowest_kj_per_mol": 0.1}
{"conformer": "3", "shape": "C1-C2-N4-C5 170°; C2-N4-C5-C6 -123°; C5-C6-C7-O8 -13°; C6-C7-O9-H29 178°; C16-C17-N18-C19 130°; hydrogen bond N4-H···O8 1.92 Å", "energy_above_the_lowest_kj_per_mol": 0.4}
{"conformer": "4", "shape": "C1-C2-N4-C5 -169°; C2-N4-C5-C6 123°; C5-C6-C7-O8 13°; C6-C7-O9-H29 -178°; C16-C17-N18-C19 130°; hydrogen bond N4-H···O8 1.93 Å", "energy_above_the_lowest_kj_per_mol": 3.6}
{"conformer": "5", "shape": "C1-C2-N4-C5 -171°; C2-N4-C5-C6 122°; C5-C6-C7-O8 13°; C6-C7-O9-H29 -178°; C16-C17-N18-C19 126°; hydrogen bond N4-H···O8 1.92 Å", "energy_above_the_lowest_kj_per_mol": 4.1}

CC(=O)Nc1c(C(=O)O)cc2c(c1C)CC[C@@H]2/N=C/[C@H]1CCOC1:

{"conformer": "1", "shape": "C1-C2-N4-C5 -168°; C2-N4-C5-C6 123°; C5-C6-C7-O8 13°; C6-C7-O9-H29 -178°; C16-C17-N18-C19 126°; hydrogen bond N4-H···O8 1.92 Å", "energy_above_the_lowest_kj_per_mol": 0.0}
{"conformer": "2", "shape": "C1-C2-N4-C5 -173°; C2-N4-C5-C6 124°; C5-C6-C7-O8 13°; C6-C7-O9-H29 -178°; C16-C17-N18-C19 138°; hydrogen bond N4-H···O8 1.92 Å", "energy_above_the_lowest_kj_per_mol": 0.0}
{"conformer": "3", "shape": "C1-C2-N4-C5 -173°; C2-N4-C5-C6 123°; C5-C6-C7-O8 13°; C6-C7-O9-H29 -178°; C16-C17-N18-C19 132°; hydrogen bond N4-H···O8 1.93 Å", "energy_above_the_lowest_kj_per_mol": 0.0}
{"conformer": "4", "shape": "C1-C2-N4-C5 -173°; C2-N4-C5-C6 123°; C5-C6-C7-O8 13°; C6-C7-O9-H29 -178°; C16-C17-N18-C19 -113°; hydrogen bond N4-H···O8 1.92 Å", "energy_above_the_lowest_kj_per_mol": 2.6}
{"conformer": "5", "shape": "C1-C2-N4-C5 -170°; C2-N4-C5-C6 123°; C5-C6-C7-O8 13°; C6-C7-O9-H29 -178°; C16-C17-N18-C19 134°; hydrogen bond N4-H···O8 1.92 Å", "energy_above_the_lowest_kj_per_mol": 3.3}

CC(=O)Nc1c(C(=O)O)cc2c(c1C)CC[C@@H]2/N=C\[C@@H]1CCOC1:

{"conformer": "1", "shape": "C1-C2-N4-C5 -168°; C2-N4-C5-C6 121°; C5-C6-C7-O8 14°; C6-C7-O9-H29 -178°; C16-C17-N18-C19 158°; hydrogen bond N4-H···O8 1.94 Å", "energy_above_the_lowest_kj_per_mol": 0.0}
{"conformer": "2", "shape": "C1-C2-N4-C5 -168°; C2-N4-C5-C6 123°; C5-C6-C7-O8 10°; C6-C7-O9-H29 -178°; C16-C17-N18-C19 155°; hydrogen bond N4-H···O8 1.92 Å", "energy_above_the_lowest_kj_per_mol": 1.6}
{"conformer": "3", "shape": "C1-C2-N4-C5 171°; C2-N4-C5-C6 -123°; C5-C6-C7-O8 -13°; C6-C7-O9-H29 179°; C16-C17-N18-C19 109°; hydrogen bond N4-H···O8 1.91 Å", "energy_above_the_lowest_kj_per_mol": 4.8}
{"conformer": "4", "shape": "C1-C2-N4-C5 173°; C2-N4-C5-C6 -122°; C5-C6-C7-O8 -15°; C6-C7-O9-H29 178°; C16-C17-N18-C19 -72°; hydrogen bond N4-H···O8 1.93 Å", "energy_above_the_lowest_kj_per_mol": 6.0}